Isomers (computed, gas phase, 298.15 K, ±0.013 eV):

**C5H9NOS**

isomer            enthalpy above the lowest of these (eV)
CS/C(C)=C/C(N)=O  0.000
NC(=O)C/C=C/CS    0.065

**C9H17NO**

isomer                       enthalpy above the lowest of these (eV)
C=C[C@@H](CN)C[C@@H](C=C)CO  0.000
C=C[C@H](CN)C[C@@H](C=C)CO   0.015